**Effects of one substituent (calculated, gas phase, 298.15 K, machine-learned potential, ±0.03 eV)**

Loss of water:

substituent	molecule	product	reaction enthalpy (eV)
2-oxopropyl	CCCC(CO)CC(C)=O	C=C(CCC)CC(C)=O + O	0.346
methylthio	CCCC(CO)SC	C=C(CCC)SC + O	0.350
aminomethyl	CCCC(CN)CO	C=C(CN)CCC + O	0.393
isopropenyl	C=C(C)C(CO)CCC	C=C(C)C(=C)CCC + O	0.242
H	CCCCCO	C=CCCC + O	0.347
bromo	CCCC(Br)CO	C=C(Br)CCC + O	0.441
amino	CCCC(N)CO	C=C(N)CCC + O	0.181
4-aminophenyl	CCCC(CO)c1ccc(N)cc1	C=C(CCC)c1ccc(N)cc1 + O	0.283

Proton affinity:

substituent	molecule	product	proton affinity (eV)
4-fluorophenyl	O=C(Cc1ccc(F)cc1)NCB(O)O	OB(O)CNC(=[OH+])Cc1ccc(F)cc1	9.516
H	CC(=O)NCB(O)O	CC(=[OH+])NCB(O)O	9.322
propargyl	C#CCCC(=O)NCB(O)O	C#CCCC(=[OH+])NCB(O)O	9.571
oxiranyl	O=C(CC1CO1)NCB(O)O	OB(O)CNC(=[OH+])CC1CO1	9.657
acetoxy	CC(=O)OCC(=O)NCB(O)O	CC(=O)OCC(=[OH+])NCB(O)O	9.339
4-methoxyphenyl	COc1ccc(CC(=O)NCB(O)O)cc1	COc1ccc(CC(=[OH+])NCB(O)O)cc1	9.624
methylthio	CSCC(=O)NCB(O)O	CSCC(=[OH+])NCB(O)O	9.440

substituent	molecule	product	proton affinity (eV)
chloro	CSSCCl	CS[SH+]CCl	7.988
propargyl	C#CCCSSC	C#CCC[SH+]SC	8.521
ethynyl	C#CCSSC	C#CC[SH+]SC	8.249
nitro	CSSC[N+](=O)[O-]	CS[SH+]C[N+](=O)[O-]	7.719
hydroxymethyl	CSSCCO	CS[SH+]CCO	8.556
4-pyridyl	CSSCc1ccncc1	CS[SH+]Cc1ccncc1	8.288
mercapto	CSSCS	CS[SH+]CS	8.267
trimethylsilyl	CSSC[Si](C)(C)C	CS[SH+]C[Si](C)(C)C	8.697
4-chlorophenyl	CSSCc1ccc(Cl)cc1	CS[SH+]Cc1ccc(Cl)cc1	8.423
hydroxy	CSSCO	CS[SH+]CO	8.245
cyclobutyl	CSSCC1CCC1	CS[SH+]CC1CCC1	8.581
acetoxy	CSSCOC(C)=O	CS[SH+]COC(C)=O	8.324
methylsulfinyl	CSSCS(C)=O	CS[SH+]CS(C)=O	8.260
methylsulfonyl	CSSCS(C)(=O)=O	CS[SH+]CS(C)(=O)=O	8.123
propynyl	CC#CCSSC	CC#CC[SH+]SC	8.442
2-thienyl	CSSCc1cccs1	CS[SH+]Cc1cccs1	8.468
dihydroxyboryl	CSSCB(O)O	CS[SH+]CB(O)O	8.549
cyanomethyl	CSSCCC#N	CS[SH+]CCC#N	8.153
carboxymethyl	CSSCCC(=O)O	CS[SH+]CCC(=O)O	8.573
isopropyl	CSSCC(C)C	CS[SH+]CC(C)C	8.508